# Computed geometry and vibrations (isolated molecules, Å, at the energy minimum)

## C#Cc1ncc(SC)cn1, C7H6N2S

Frequencies (harmonic, cm-1): 47, 74, 126, 209, 213, 258, 316, 391, 395, 409, 535, 537, 615, 658, 660, 664, 748, 806, 828, 935, 977, 978, 992, 1043, 1142, 1204, 1280, 1307, 1359, 1402, 1456, 1479, 1494, 1562, 1600, 2180, 3049, 3141, 3154, 3166, 3196, 3464
Zero-point energy: 71.5 kcal/mol
Entropy at 298.15 K (vibrations below 60 cm^-1 counted as 60): 403.3 J/(mol K)
Rotational constants (GHz): 4.294, 0.588, 0.519

16
C7H6N2S
H -0.231 -1.212 -1.297
N 0.750 1.020 1.623
S -2.091 1.174 -1.139
H -1.397 -0.165 -3.024
C 3.432 -0.838 2.781
H -0.790 2.286 1.132
C 2.493 -0.509 2.101
C -0.714 0.605 -0.224
C -2.273 -0.111 -2.382
H -2.471 -1.077 -1.923
N 1.057 -0.921 0.271
H 4.259 -1.129 3.380
C -0.281 1.366 0.867
H -3.133 0.182 -2.978
C 1.376 -0.119 1.288
C 0.015 -0.554 -0.476

## C=Cc1cnc(C2CC2)nc1, C9H10N2

Frequencies (harmonic, cm-1): 43, 64, 113, 146, 236, 246, 344, 360, 406, 494, 529, 549, 654, 687, 714, 796, 810, 840, 842, 919, 930, 938, 967, 990, 1016, 1038, 1056, 1064, 1086, 1089, 1137, 1206, 1213, 1220, 1238, 1270, 1320, 1331, 1413, 1415, 1461, 1465, 1498, 1509, 1588, 1638, 1683, 3151, 3153, 3153, 3155, 3160, 3167, 3211, 3243, 3250, 3256
Zero-point energy: 107.9 kcal/mol
Entropy at 298.15 K (vibrations below 60 cm^-1 counted as 60): 407.7 J/(mol K)
Rotational constants (GHz): 3.572, 0.604, 0.540

21
C9H10N2
H 1.650 2.646 0.586
N -0.151 0.806 0.095
H -3.726 -0.910 1.073
C -2.095 -2.262 1.026
C 0.172 -1.882 0.082
H 0.344 -2.953 0.072
N 1.164 -1.121 -0.379
C 2.293 2.391 -0.242
C -1.033 -1.371 0.555
H 3.323 2.700 -0.161
C -3.366 -1.915 1.244
H -4.083 -2.641 1.596
H -1.798 -3.292 1.191
H -1.998 0.524 0.937
H 2.268 2.612 -2.450
H 2.883 0.499 -1.260
C 0.954 0.199 -0.365
C 1.670 2.338 -1.595
C -1.120 0.022 0.549
H 0.616 2.559 -1.660
C 2.033 1.051 -0.893

## C=Cc1cnc(NC(C)=O)nc1, C8H9N3O

Frequencies (harmonic, cm-1): 33, 52, 72, 132, 151, 198, 218, 304, 344, 361, 409, 481, 510, 553, 566, 621, 665, 684, 713, 793, 818, 841, 930, 966, 969, 995, 1015, 1034, 1041, 1065, 1066, 1211, 1254, 1277, 1325, 1331, 1366, 1406, 1418, 1459, 1466, 1476, 1482, 1536, 1607, 1648, 1684, 1764, 3071, 3149, 3154, 3160, 3162, 3176, 3178, 3250, 3601
Zero-point energy: 103.2 kcal/mol
Entropy at 298.15 K (vibrations below 60 cm^-1 counted as 60): 438.0 J/(mol K)
Rotational constants (GHz): 3.420, 0.444, 0.395

21
C8H9N3O
H 1.484 2.034 1.469
C -0.496 -0.429 0.787
C -2.306 -2.708 -0.242
H -1.430 -0.940 2.493
H -2.584 -1.897 -0.910
C 1.233 1.170 -0.499
C 2.150 2.031 -1.245
H 2.403 1.686 -2.241
H 3.342 3.751 -1.436
H 0.695 -0.051 -2.185
N -0.318 -0.665 -0.508
H -3.039 -3.506 -0.278
O -2.927 -2.707 2.060
H -1.332 -3.062 -0.571
C 0.546 0.138 -1.128
N 0.123 0.512 1.520
C 0.975 1.289 0.871
N -1.382 -1.193 1.518
H 2.438 3.592 0.161
C -2.245 -2.229 1.177
C 2.670 3.183 -0.812

## C=Cc1cnc(O)nc1, C6H6N2O

Frequencies (harmonic, cm-1): 54, 131, 199, 301, 413, 419, 467, 510, 554, 562, 666, 686, 768, 822, 894, 930, 969, 995, 1014, 1042, 1068, 1177, 1245, 1256, 1330, 1367, 1382, 1422, 1470, 1505, 1616, 1649, 1685, 3153, 3159, 3163, 3180, 3248, 3801
Zero-point energy: 71.9 kcal/mol
Entropy at 298.15 K (vibrations below 60 cm^-1 counted as 60): 360.4 J/(mol K)
Rotational constants (GHz): 5.310, 1.055, 0.884

15
C6H6N2O
C -0.385 -2.590 -0.982
H -0.126 -3.534 -1.436
C 0.537 -1.639 -0.810
C 0.300 -0.323 -0.212
H -1.172 3.423 1.510
O -0.225 3.248 1.525
N 1.200 1.636 0.850
H 1.558 -1.836 -1.116
H -1.844 -0.228 -0.469
H -1.411 -2.459 -0.667
C 1.355 0.447 0.274
C -0.053 2.061 0.933
C -0.959 0.262 -0.085
N -1.150 1.447 0.487
H 2.374 0.084 0.198

## C=Cc1cnc(OC(C)=O)nc1, C8H8N2O2

Frequencies (harmonic, cm-1): 24, 39, 61, 79, 98, 178, 204, 314, 322, 418, 436, 487, 494, 553, 597, 644, 666, 686, 756, 824, 886, 938, 941, 971, 990, 1014, 1034, 1044, 1071, 1071, 1217, 1238, 1250, 1305, 1323, 1333, 1409, 1412, 1462, 1476, 1482, 1487, 1603, 1633, 1686, 1830, 3069, 3145, 3155, 3161, 3170, 3182, 3186, 3250
Zero-point energy: 94.8 kcal/mol
Entropy at 298.15 K (vibrations below 60 cm^-1 counted as 60): 445.5 J/(mol K)
Rotational constants (GHz): 3.153, 0.469, 0.451

20
C8H8N2O2
H 1.530 -0.094 3.631
C 1.533 1.971 3.318
C 0.535 -1.013 1.334
H -0.798 -1.146 -4.823
H -2.305 -0.658 -4.005
O -1.340 -0.902 -1.601
C -0.601 -0.788 -2.747
N -0.827 0.795 -0.160
C -1.395 -1.250 -3.925
H -1.686 -2.288 -3.782
H 2.057 2.180 4.238
C -0.216 1.184 0.956
H 1.282 2.815 2.690
H -0.333 2.226 1.223
H 1.056 -1.769 1.909
N -0.069 -1.429 0.221
C 1.228 0.716 2.978
O 0.522 -0.374 -2.753
C -0.695 -0.487 -0.459
C 0.522 0.313 1.759